## Calculated conformers (gas phase, atoms numbered as in the SMILES, hydrogens last, ±0.1 kcal/mol)

### C[Si](C)(C)C[C@@H]1CNC[C@@]1(N)/C=C\N1CCC[C@@]1(C=O)/C=N\O

conformer,shape,ΔE (kcal/mol)
1,C1-Si2-C5-C6 -63°; Si2-C5-C6-C7 -76°; C9-C10-N11-H41 77°; C9-C10-C12-C13 162°; C12-C13-N14-C15 36°,0.00
2,C1-Si2-C5-C6 71°; Si2-C5-C6-C7 -68°; C9-C10-N11-H41 71°; C9-C10-C12-C13 -26°; C12-C13-N14-C15 110°; hydrogen bond N11-H···O20 2.18 Å,1.98
3,C1-Si2-C5-C6 -46°; Si2-C5-C6-C7 -61°; C9-C10-N11-H41 82°; C9-C10-C12-C13 -106°; C12-C13-N14-C15 -104°,2.30
4,C1-Si2-C5-C6 -77°; Si2-C5-C6-C7 -147°; C9-C10-N11-H41 -44°; C9-C10-C12-C13 178°; C12-C13-N14-C15 18°,3.55
5,C1-Si2-C5-C6 -53°; Si2-C5-C6-C7 -72°; C9-C10-N11-H41 67°; C9-C10-C12-C13 13°; C12-C13-N14-C15 -102°,4.14

### C[Si](C)(C)CCOc1cc([C@@H](S[C@@H]2CNCS2)S(N)(=O)=O)ccn1

conformer,shape,ΔE (kcal/mol)
1,C1-Si2-C5-C6 -37°; Si2-C5-C6-O7 -55°; C5-C6-O7-C8 175°; C6-O7-C8-C9 -179°; C9-C10-C11-S12 136°,0.00
2,C1-Si2-C5-C6 81°; Si2-C5-C6-O7 -55°; C5-C6-O7-C8 177°; C6-O7-C8-C9 179°; C9-C10-C11-S12 147°,1.05
3,C1-Si2-C5-C6 62°; Si2-C5-C6-O7 -178°; C5-C6-O7-C8 -79°; C6-O7-C8-C9 176°; C9-C10-C11-S12 -36°,2.18
4,C1-Si2-C5-C6 44°; Si2-C5-C6-O7 46°; C5-C6-O7-C8 75°; C6-O7-C8-C9 -174°; C9-C10-C11-S12 -48°,2.73
5,C1-Si2-C5-C6 39°; Si2-C5-C6-O7 56°; C5-C6-O7-C8 -177°; C6-O7-C8-C9 -179°; C9-C10-C11-S12 123°,2.79

### C[Si](C)(C)CCc1cnc2c(nnn2C=O)n1

conformer,shape,ΔE (kcal/mol)
1,C1-Si2-C5-C6 165°; Si2-C5-C6-C7 60°; C5-C6-C7-C8 71°; N13-N14-C15-O16 180°,0.00
2,C1-Si2-C5-C6 180°; Si2-C5-C6-C7 178°; C5-C6-C7-C8 99°; N13-N14-C15-O16 -180°,0.30
3,C1-Si2-C5-C6 66°; Si2-C5-C6-C7 -175°; C5-C6-C7-C8 -83°; N13-N14-C15-O16 -180°,0.41
4,C1-Si2-C5-C6 165°; Si2-C5-C6-C7 60°; C5-C6-C7-C8 72°; N13-N14-C15-O16 0°,1.48
5,C1-Si2-C5-C6 -180°; Si2-C5-C6-C7 -178°; C5-C6-C7-C8 -86°; N13-N14-C15-O16 0°,1.80

### C[Si](C)(C)CN(CCCc1c[nH]cn1)c1cnccn1

conformer,shape,ΔE (kcal/mol)
1,C1-Si2-C5-N6 -133°; Si2-C5-N6-C7 144°; C5-N6-C7-C8 -73°; N6-C7-C8-C9 -50°; C7-C8-C9-C10 -49°,0.00
2,C1-Si2-C5-N6 -62°; Si2-C5-N6-C7 88°; C5-N6-C7-C8 104°; N6-C7-C8-C9 -65°; C7-C8-C9-C10 -69°,0.95
3,C1-Si2-C5-N6 -63°; Si2-C5-N6-C7 92°; C5-N6-C7-C8 83°; N6-C7-C8-C9 -167°; C7-C8-C9-C10 59°,1.20
4,C1-Si2-C5-N6 56°; Si2-C5-N6-C7 87°; C5-N6-C7-C8 104°; N6-C7-C8-C9 -62°; C7-C8-C9-C10 -62°,1.29
5,C1-Si2-C5-N6 59°; Si2-C5-N6-C7 96°; C5-N6-C7-C8 100°; N6-C7-C8-C9 -54°; C7-C8-C9-C10 76°,1.56